# Proton affinities, calculated (isolated molecules, 298.15 K, ±0.5 kcal/mol)

## CN(C)CNC(=O)OCCl

ion formed: atom | proton affinity (kcal/mol)
C[NH+](C)CNC(=O)OCCl: N | 229.4

## O=C(S)CCC(=O)Oc1ccccc1

O=C(S)CCC(=[OH+])Oc1ccccc1: O | 211.3
O=C([SH2+])CCC(=O)Oc1ccccc1: S | 188.3

## C#CC1CCCC(C2CC2)N1

C#CC1CCCC(C2CC2)[NH2+]1: N | 230.1